**Molecules in contact (calculated, gas phase, best geometry found, against the relaxed molecules far apart, ±0.004 eV)**

{"pair": "CN(C)CC=S with N", "binding_energy_ev": 0.176, "closest_contact": "N···H 2.25 Å"}
{"pair": "NC/C=C/Cl with c1ccccc1", "binding_energy_ev": 0.202, "closest_contact": "H···C 2.74 Å"}
{"pair": "CC(C)=O with c1ccc2[nH]ccc2c1", "binding_energy_ev": 0.350, "closest_contact": "O···H 2.21 Å"}
{"pair": "C[C@@](N)(O)CCl with F", "binding_energy_ev": 0.506, "closest_contact": "N···H 1.67 Å"}